**Enthalpies of isomers (computed, gas phase, 298.15 K)**

**C7H13FO2S (±0.9 kJ/mol)**

isomer: ΔH relative to the lowest isomer listed (kJ/mol)
- CS(=O)(=O)[C@H]1CC[C@@H](CF)C1: 0.0
- CS(=O)(=O)[C@H]1CC[C@H](CF)C1: 0.0

**C14H21N3O2S (±1.3 kJ/mol)**

- CCc1c(N)cncc1S[C@H]1C[C@@H](C(=O)OC)C[C@H]1N: 2.6
- CCc1c(N)cncc1S[C@H]1C[C@H](C(=O)OC)C[C@@H]1N: 2.3
- CCc1c(N)cncc1S[C@H]1C[C@@H](C(=O)OC)C[C@@H]1N: 0.3
- CCc1c(N)cncc1S[C@H]1C[C@H](C(=O)OC)C[C@H]1N: 0.0

**C8H13N7O (±3 kJ/mol)**

- CNc1[nH]c(Oc2nnn[nH]2)nc1C(C)C: 10.8
- CN(C)c1nncn1COc1ncn(C)n1: 0.0

**C4H6O2S (±0.7 kJ/mol)**

- COC(=O)/C=C/S: 6.9
- COC(=O)/C=C\S: 0.0

**C15H22N6O3 (±1.4 kJ/mol)**

- NCc1nnc2c(n1)C[C@H](NC(=O)[C@H]1C[C@H](/C=N/O)CO1)CCC2: 10.8
- NCc1nnc2c(n1)C[C@H](NC(=O)[C@H]1C[C@@H](/C=N/O)CO1)CCC2: 9.8
- NCc1nnc2c(n1)C[C@H](NC(=O)[C@H]1C[C@@H](/C=N\O)CO1)CCC2: 6.3
- NCc1nnc2c(n1)C[C@H](NC(=O)[C@H]1C[C@H](/C=N\O)CO1)CCC2: 0.0

**C14H17NO2 (±1.1 kJ/mol)**

- CC[C@H]1CCC=C[C@H]1c1ccc([N+](=O)[O-])cc1: 4.8
- CC[C@H]1CCC=C[C@@H]1c1ccc([N+](=O)[O-])cc1: 0.0

**C7H14N2O (±1.9 kJ/mol)**

- C#CC[C@](N)(O)CN(C)C: 203.4
- C/N=C(\CN)CCC(C)=O: 66.0
- CC(=O)NC/C=C/N(C)C: 52.0
- NCCC(=O)NCC1CC1: 51.0
- NCC(=O)NCC1CCC1: 44.2
- C=C[C@H](N)C(=O)NCCC: 19.8
- CCCC(=O)/N=C/N(C)C: 16.7
- CC(=O)[C@H]1CCC[C@H](N)N1: 0.0

**C11H12N2O2S (±1.1 kJ/mol)**

- C=C[C@H](S/C=C/N)c1ccc([N+](=O)[O-])cc1: 9.6
- C=C[C@H](S/C=C\N)c1ccc([N+](=O)[O-])cc1: 0.0